Vibrations, calculated (isolated molecules, harmonic)

CCOc1ccc(CNc2cc(NO)ccc2S)c(Cl)c1, C15H17ClN2O2S:

Vibrational wavenumbers, cm⁻¹: 19, 23, 32, 52, 70, 107, 117, 123, 130, 142, 162, 181, 194, 196, 228, 254, 272, 289, 303, 314, 335, 356, 369, 414, 434, 454, 460, 471, 503, 520, 551, 580, 597, 617, 662, 695, 702, 706, 724, 732, 771, 788, 830, 836, 840, 863, 867, 893, 930, 962, 964, 968, 992, 1044, 1049, 1056, 1073, 1093, 1125, 1150, 1152, 1161, 1189, 1218, 1237, 1263, 1275, 1291, 1295, 1312, 1323, 1326, 1333, 1389, 1391, 1404, 1432, 1438, 1461, 1474, 1487, 1494, 1510, 1513, 1526, 1540, 1550, 1615, 1629, 1656, 1658, 2661, 3008, 3014, 3054, 3058, 3081, 3135, 3141, 3182, 3197, 3201, 3212, 3232, 3232, 3528, 3581, 3825
Zero-point energy: 187.4 kcal/mol
Entropy at 298.15 K (vibrations below 60 cm^-1 counted as 60): 627.5 J/(mol K)
Rotational constants (GHz): 0.375, 0.126, 0.118

CCOc1ccc(F)c(NOC(C)C)c1, C11H16FNO2:

Vibrational wavenumbers, cm⁻¹: 40, 47, 60, 65, 111, 136, 160, 190, 212, 218, 252, 257, 267, 319, 326, 359, 378, 406, 453, 466, 482, 519, 597, 608, 631, 709, 748, 786, 798, 839, 843, 854, 876, 923, 926, 930, 942, 959, 1004, 1072, 1092, 1138, 1151, 1157, 1188, 1190, 1205, 1213, 1226, 1280, 1310, 1311, 1360, 1367, 1382, 1403, 1412, 1420, 1431, 1466, 1489, 1492, 1494, 1496, 1501, 1510, 1518, 1531, 1549, 1650, 1676, 3011, 3032, 3039, 3048, 3053, 3053, 3116, 3128, 3132, 3134, 3136, 3140, 3211, 3235, 3240, 3515
Zero-point energy: 162.4 kcal/mol
Entropy at 298.15 K (vibrations below 60 cm^-1 counted as 60): 524.9 J/(mol K)
Rotational constants (GHz): 0.726, 0.353, 0.250

CCOc1ccc(N(C)CO)cc1C, C11H17NO2:

Vibrational wavenumbers, cm⁻¹: 44, 50, 95, 108, 116, 134, 139, 186, 209, 218, 253, 260, 282, 296, 304, 344, 404, 432, 450, 503, 531, 554, 601, 605, 703, 729, 790, 819, 845, 869, 898, 945, 951, 982, 1024, 1057, 1063, 1063, 1092, 1140, 1150, 1156, 1176, 1190, 1212, 1250, 1271, 1295, 1310, 1322, 1341, 1356, 1397, 1403, 1418, 1434, 1444, 1462, 1478, 1484, 1493, 1499, 1504, 1509, 1525, 1531, 1538, 1555, 1635, 1668, 2987, 3008, 3031, 3041, 3049, 3052, 3078, 3082, 3106, 3128, 3132, 3134, 3138, 3202, 3209, 3223, 3826
Zero-point energy: 168.0 kcal/mol
Entropy at 298.15 K (vibrations below 60 cm^-1 counted as 60): 509.9 J/(mol K)
Rotational constants (GHz): 1.432, 0.338, 0.278

CCOc1ccc(/N=C\[C@]2(N)CS2)c(C(=O)c2nnno2)c1, C13H13N5O3S:

Vibrational wavenumbers, cm⁻¹: 17, 31, 37, 51, 65, 75, 94, 105, 116, 136, 144, 164, 204, 218, 238, 256, 276, 300, 315, 323, 350, 366, 401, 421, 442, 454, 516, 530, 549, 576, 626, 643, 656, 680, 683, 702, 739, 744, 785, 794, 828, 838, 845, 856, 902, 927, 933, 936, 948, 957, 971, 998, 1011, 1046, 1078, 1080, 1090, 1116, 1132, 1150, 1189, 1201, 1214, 1261, 1293, 1299, 1313, 1350, 1360, 1378, 1405, 1407, 1435, 1437, 1454, 1484, 1494, 1510, 1520, 1534, 1569, 1614, 1656, 1666, 1712, 1720, 3019, 3054, 3063, 3107, 3114, 3136, 3141, 3186, 3207, 3213, 3230, 3511, 3600
Zero-point energy: 162.3 kcal/mol
Entropy at 298.15 K (vibrations below 60 cm^-1 counted as 60): 623.6 J/(mol K)
Rotational constants (GHz): 0.382, 0.197, 0.150

CCOc1ccc(NC(=O)N[C@H]2CCCC[C@H]2C(F)F)cc1, C16H22F2N2O2:

Vibrational wavenumbers, cm⁻¹: 14, 19, 37, 53, 66, 73, 98, 102, 114, 141, 167, 170, 180, 203, 248, 280, 291, 309, 326, 362, 380, 404, 405, 423, 429, 472, 498, 507, 528, 532, 550, 568, 583, 620, 642, 649, 708, 721, 775, 789, 812, 822, 827, 844, 853, 873, 884, 920, 922, 940, 949, 973, 986, 989, 1029, 1052, 1061, 1064, 1088, 1099, 1105, 1117, 1125, 1136, 1158, 1173, 1188, 1196, 1198, 1234, 1264, 1268, 1270, 1280, 1309, 1318, 1322, 1336, 1342, 1348, 1360, 1368, 1375, 1392, 1399, 1402, 1403, 1408, 1423, 1443, 1447, 1477, 1486, 1494, 1499, 1500, 1511, 1515, 1530, 1552, 1588, 1651, 1670, 1757, 3019, 3024, 3030, 3033, 3041, 3043, 3048, 3084, 3087, 3088, 3090, 3100, 3107, 3112, 3127, 3140, 3167, 3207, 3212, 3252, 3603, 3627
Zero-point energy: 233.0 kcal/mol
Entropy at 298.15 K (vibrations below 60 cm^-1 counted as 60): 628.6 J/(mol K)
Rotational constants (GHz): 0.667, 0.109, 0.099

CCOc1ccc(NC(=O)c2cc(CCO[C@H](C)N)nnn2)cn1, C15H20N6O3:

Vibrational wavenumbers, cm⁻¹: 12, 23, 28, 33, 45, 56, 62, 83, 106, 120, 137, 151, 169, 189, 197, 205, 230, 258, 263, 278, 300, 343, 370, 376, 381, 411, 425, 436, 438, 460, 491, 497, 507, 542, 578, 614, 629, 645, 694, 733, 738, 760, 762, 799, 803, 816, 819, 842, 855, 876, 895, 922, 935, 944, 948, 965, 982, 1000, 1012, 1022, 1034, 1040, 1066, 1084, 1103, 1131, 1139, 1142, 1151, 1177, 1187, 1197, 1237, 1246, 1266, 1272, 1287, 1303, 1313, 1320, 1340, 1341, 1379, 1393, 1396, 1410, 1418, 1425, 1428, 1439, 1444, 1459, 1494, 1500, 1503, 1507, 1522, 1531, 1537, 1562, 1584, 1624, 1642, 1663, 1667, 1740, 2985, 3041, 3047, 3051, 3056, 3057, 3096, 3099, 3104, 3126, 3132, 3139, 3148, 3154, 3217, 3249, 3256, 3524, 3542, 3623
Zero-point energy: 223.7 kcal/mol
Entropy at 298.15 K (vibrations below 60 cm^-1 counted as 60): 674.2 J/(mol K)
Rotational constants (GHz): 0.522, 0.080, 0.070